Conformers, calculated (isolated molecules, atoms numbered as in the SMILES, hydrogens last, ±0.4 kJ/mol):

**C=CCOCOc1ccccc1**

{"conformer": "1", "shape": "C1-C2-C3-O4 -120°; C2-C3-O4-C5 71°; C3-O4-C5-O6 66°; O4-C5-O6-C7 73°; C5-O6-C7-C8 168°", "energy_above_the_lowest_kj_per_mol": 0.00}
{"conformer": "2", "shape": "C1-C2-C3-O4 1°; C2-C3-O4-C5 -173°; C3-O4-C5-O6 -65°; O4-C5-O6-C7 -75°; C5-O6-C7-C8 -166°", "energy_above_the_lowest_kj_per_mol": 1.38}
{"conformer": "3", "shape": "C1-C2-C3-O4 1°; C2-C3-O4-C5 -179°; C3-O4-C5-O6 -65°; O4-C5-O6-C7 -73°; C5-O6-C7-C8 -170°", "energy_above_the_lowest_kj_per_mol": 1.39}
{"conformer": "4", "shape": "C1-C2-C3-O4 6°; C2-C3-O4-C5 87°; C3-O4-C5-O6 71°; O4-C5-O6-C7 71°; C5-O6-C7-C8 -8°", "energy_above_the_lowest_kj_per_mol": 2.46}
{"conformer": "5", "shape": "C1-C2-C3-O4 -121°; C2-C3-O4-C5 -96°; C3-O4-C5-O6 64°; O4-C5-O6-C7 73°; C5-O6-C7-C8 170°", "energy_above_the_lowest_kj_per_mol": 3.57}

**C#Cc1ccc(NS(=O)(=O)c2cncc3cncnc23)cc1Cl**

{"conformer": "1", "shape": "C5-C6-N7-S8 -57°; C6-N7-S8-O9 -169°; N7-S8-C11-C12 128°", "energy_above_the_lowest_kj_per_mol": 0.00}
{"conformer": "2", "shape": "C5-C6-N7-S8 -129°; C6-N7-S8-O9 -60°; N7-S8-C11-C12 -128°", "energy_above_the_lowest_kj_per_mol": 1.48}
{"conformer": "3", "shape": "C5-C6-N7-S8 -125°; C6-N7-S8-O9 -56°; N7-S8-C11-C12 -129°", "energy_above_the_lowest_kj_per_mol": 1.50}
{"conformer": "4", "shape": "C5-C6-N7-S8 119°; C6-N7-S8-O9 -178°; N7-S8-C11-C12 -109°", "energy_above_the_lowest_kj_per_mol": 16.59}